**Reaction enthalpies from bond strengths (calculated, gas phase, 298.15 K, bond dissociation enthalpies in kJ/mol, ±2 kJ/mol)**

COC(=O)C1CCN(SC)CC1 + chlorine, ClCl → hydrogen chloride, Cl + COC(=O)C1(Cl)CCN(SC)CC1: ΔH -122.1 kJ/mol
  broken: H-C in COC(=O)C1CCN(SC)CC1 381.4, Cl-Cl in chlorine, ClCl 242.0
  formed: H-Cl in hydrogen chloride, Cl 431.1, C-Cl in COC(=O)C1(Cl)CCN(SC)CC1 314.4